**Bond dissociation enthalpy by substituent (computed, isolated molecules, 298.15 K, from a machine-learned potential, ±2 kJ/mol)**

substituent	molecule	product	bond dissociation enthalpy (kJ/mol)
phenyl	CC(=O)CNC(=O)Cc1ccccc1	CC(=O)CN[C]=O + [CH2]c1ccccc1	318
4-methoxyphenyl	COc1ccc(CC(=O)NCC(C)=O)cc1	[CH2]c1ccc(OC)cc1 + CC(=O)CN[C]=O	321
ethynyl	C#CCC(=O)NCC(C)=O	C#C[CH2] + CC(=O)CN[C]=O	325
cyano	CC(=O)CNC(=O)CC#N	CC(=O)CN[C]=O + [CH2]C#N	336
formyl	CC(=O)CNC(=O)CC=O	CC(=O)CN[C]=O + [CH2]C=O	337
dimethylamino	CC(=O)CNC(=O)CN(C)C	CC(=O)CN[C]=O + [CH2]N(C)C	342
methylthio	CSCC(=O)NCC(C)=O	[CH2]SC + CC(=O)CN[C]=O	343
acetamido	CC(=O)CNC(=O)CNC(C)=O	CC(=O)CN[C]=O + [CH2]NC(C)=O	352
cyclopropyl	CC(=O)CNC(=O)CC1CC1	CC(=O)CN[C]=O + [CH2]C1CC1	357
chloro	CC(=O)CNC(=O)CCl	CC(=O)CN[C]=O + [CH2]Cl	359
hydroxy	CC(=O)CNC(=O)CO	CC(=O)CN[C]=O + [CH2]O	363
bromo	CC(=O)CNC(=O)CBr	CC(=O)CN[C]=O + [CH2]Br	364
carbamoyl	CC(=O)CNC(=O)CC(N)=O	CC(=O)CN[C]=O + [CH2]C(N)=O	366
trifluoromethoxy	CC(=O)CNC(=O)COC(F)(F)F	CC(=O)CN[C]=O + [CH2]OC(F)(F)F	367
tert-butyl	CC(=O)CNC(=O)CC(C)(C)C	CC(=O)CN[C]=O + [CH2]C(C)(C)C	372
benzyl	CC(=O)CNC(=O)CCc1ccccc1	CC(=O)CN[C]=O + [CH2]Cc1ccccc1	372
H	CC(=O)CNC(C)=O	CC(=O)CN[C]=O + [CH3]	373
fluoro	CC(=O)CNC(=O)CF	CC(=O)CN[C]=O + [CH2]F	374
aminomethyl	CC(=O)CNC(=O)CCN	CC(=O)CN[C]=O + [CH2]CN	381
hydroxymethyl	CC(=O)CNC(=O)CCO	CC(=O)CN[C]=O + [CH2]CO	385